## Dissociation curves, calculated (isolated molecules, molecules kept rigid in the shapes that they have in contact, zero with the same shapes far apart, machine-learned potential, ±0.1 kcal/mol)

### CC[C@@H](C)O and acetonitrile, CC#N, O···C

{"distance_angstrom": 2.65, "energy_kcal_per_mol": -2.4}
{"distance_angstrom": 2.85, "energy_kcal_per_mol": -4.7}
{"distance_angstrom": 3.05, "energy_kcal_per_mol": -5.2}
{"distance_angstrom": 3.25, "energy_kcal_per_mol": -4.9}
{"distance_angstrom": 3.45, "energy_kcal_per_mol": -4.3}
{"distance_angstrom": 3.75, "energy_kcal_per_mol": -3.4}
{"distance_angstrom": 4.05, "energy_kcal_per_mol": -2.6}
{"distance_angstrom": 4.55, "energy_kcal_per_mol": -1.6}
{"distance_angstrom": 5.05, "energy_kcal_per_mol": -1.1}
{"distance_angstrom": 6.05, "energy_kcal_per_mol": -0.5}
{"distance_angstrom": 7.05, "energy_kcal_per_mol": -0.3}
{"distance_angstrom": 9.05, "energy_kcal_per_mol": -0.1}

### COCN(C)C and fluoromethane, CF, O···C

{"distance_angstrom": 2.92, "energy_kcal_per_mol": -1.4}
{"distance_angstrom": 3.12, "energy_kcal_per_mol": -3.1}
{"distance_angstrom": 3.32, "energy_kcal_per_mol": -3.5}
{"distance_angstrom": 3.52, "energy_kcal_per_mol": -3.3}
{"distance_angstrom": 3.72, "energy_kcal_per_mol": -2.9}
{"distance_angstrom": 4.02, "energy_kcal_per_mol": -2.2}
{"distance_angstrom": 4.32, "energy_kcal_per_mol": -1.6}
{"distance_angstrom": 4.82, "energy_kcal_per_mol": -1.0}
{"distance_angstrom": 5.32, "energy_kcal_per_mol": -0.6}
{"distance_angstrom": 6.32, "energy_kcal_per_mol": -0.3}
{"distance_angstrom": 7.32, "energy_kcal_per_mol": -0.1}
{"distance_angstrom": 9.32, "energy_kcal_per_mol": 0.0}